# Calculated enthalpies of isomers (gas phase, 298.15 K)

## C12H9N5 (±0.3 kcal/mol)

isomer                           relative enthalpy (kcal/mol)
C(=N\c1cn[nH]n1)/c1ccc2ncccc2c1  0.0
C(=N/c1cn[nH]n1)/c1ccc2ncccc2c1  7.0

## C6H15N3O2 (±0.2 kcal/mol)

isomer                       relative enthalpy (kcal/mol)
CN(C)[C@@H]1NCC[C@H](NO)O1   0.0
CN(C)[C@@H]1NCC[C@@H](NO)O1  0.7

## C8H12O4 (±0.2 kcal/mol)

isomer                            relative enthalpy (kcal/mol)
COC(=O)[C@@H]1CO[C@H](C(C)=O)C1   0.0
COC(=O)[C@@H]1CO[C@@H](C(C)=O)C1  1.2

## C14H17BrClN3OS2 (±0.3 kcal/mol)

isomer                                               relative enthalpy (kcal/mol)
C#Cc1cnc(CN)c(CCS[C@@]2(Cl)C[C@@H](Br)CS[C@H]2O)n1   0.0
C#Cc1cnc(CN)c(CCS[C@@]2(Cl)C[C@H](Br)CS[C@H]2O)n1    0.9
C#Cc1cnc(CN)c(CCS[C@@]2(Cl)C[C@H](Br)CS[C@@H]2O)n1   3.3
C#Cc1cnc(CN)c(CCS[C@@]2(Cl)C[C@@H](Br)CS[C@@H]2O)n1  4.6

## C10H13NO3S (±0.2 kcal/mol)

isomer                                relative enthalpy (kcal/mol)
C[S@@](=O)[C@@H](O)C(=O)Cc1ccc(N)cc1  0.0
C[S@@](=O)[C@H](O)C(=O)Cc1ccc(N)cc1   0.1

## C9H13NO (±0.5 kcal/mol)

isomer                            relative enthalpy (kcal/mol)
COc1ncccc1C(C)C                   0.0
C=C(C)[C@@H]1CCC=C1C(N)=O         2.4
C=Cc1coc(C(C)(C)C)n1              9.5
N#C[C@H]1CC[C@@H]([C@@H]2CO2)CC1  23.0
C#C[C@@H]1CC[C@H](NC(C)=O)C1      23.8
C#C[C@@H]1CCC[C@@H](C(C)=O)N1     38.4
C=CCCN(C=O)CC#CC                  48.7
C#C/C=C/OCC(=C)N(C)C              81.7

## C17H17N3O3S (±1 kcal/mol)

isomer                                          relative enthalpy (kcal/mol)
CCO[C@@]1(NC(=O)c2ncnc3c2CCO3)CSc2ccccc21       0.0
CNC(=O)c1cccc(C[C@@H](O)OCc2cc3cnsc3cn2)c1      0.1
CCOc1cncc([C@@H](c2ccc3cnccc3c2)S(N)(=O)=O)c1   15.5
COC(=O)c1ccccc1[C@@H](O)c1cc2snnc2cc1N(C)C      27.3
c1ccc(Oc2ncc(CNc3nc4c(o3)OCCCC4)s2)cc1          33.7
CS(=O)(=O)c1ccc(/N=N/c2cccc3c2CCC3)c(/C=N/O)c1  73.2

## C2H7N3 (±0.15 kcal/mol)

isomer    relative enthalpy (kcal/mol)
C/N=N/CN  0.0
C/N=N\CN  8.5